## Bond lengths and angles (calculated, gas phase, atoms numbered as in the SMILES, hydrogens last)

### O/N=C\c1ccc2ncccc2c1

| bond | length (Å) |
| --- | --- |
| O1-N2 | 1.397 |
| N2=C3 | 1.282 |
| C3-C4 | 1.465 |
| C4:C5 | 1.424 |
| C5:C6 | 1.367 |
| C6:C7 | 1.415 |
| C7:N8 | 1.363 |
| N8:C9 | 1.314 |
| C9:C10 | 1.414 |
| C10:C11 | 1.367 |
| C11:C12 | 1.415 |
| C12:C13 | 1.414 |
| C13:C4 | 1.381 |
| C12:C7 | 1.416 |

| angle | value (degrees) |
| --- | --- |
| O1-N2-C3 | 113.4 |
| N2-C3-C4 | 132.9 |
| C3-C4-C5 | 115.5 |
| C3-C4-C13 | 125.8 |
| C5-C4-C13 | 118.7 |
| C4-C5-C6 | 121.8 |
| C5-C6-C7 | 120.1 |
| C6-C7-N8 | 118.3 |
| C6-C7-C12 | 118.7 |
| N8-C7-C12 | 122.9 |
| C7-N8-C9 | 117.3 |
| N8-C9-C10 | 124.3 |
| C9-C10-C11 | 118.8 |
| C10-C11-C12 | 119.0 |

### O/N=C\c1ccc[nH]1

| bond | length (Å) |
| --- | --- |
| O1-N2 | 1.413 |
| N2=C3 | 1.284 |
| C3-C4 | 1.439 |
| C4:C5 | 1.387 |
| C5:C6 | 1.411 |
| C6:C7 | 1.379 |
| C7:N8 | 1.359 |
| N8:C4 | 1.372 |

| angle | value (degrees) |
| --- | --- |
| O1-N2-C3 | 111.5 |
| N2-C3-C4 | 130.9 |
| C3-C4-C5 | 127.1 |
| C3-C4-N8 | 125.6 |
| C5-C4-N8 | 107.2 |
| C4-C5-C6 | 107.6 |
| C5-C6-C7 | 107.1 |
| C6-C7-N8 | 108.3 |
| C7-N8-C4 | 109.8 |

### O/N=C/c1cccc(Br)n1

| bond | length (Å) |
| --- | --- |
| O1-N2 | 1.391 |
| N2=C3 | 1.276 |
| C3-C4 | 1.467 |
| C4:C5 | 1.394 |
| C5:C6 | 1.386 |
| C6:C7 | 1.389 |
| C7:C8 | 1.390 |
| C8-Br9 | 1.893 |
| C8:N10 | 1.317 |
| N10:C4 | 1.343 |

| angle | value (degrees) |
| --- | --- |
| O1-N2-C3 | 110.7 |
| N2-C3-C4 | 119.9 |
| C3-C4-C5 | 122.7 |
| C3-C4-N10 | 114.5 |
| C5-C4-N10 | 122.8 |
| C4-C5-C6 | 118.4 |
| C5-C6-C7 | 119.5 |
| C6-C7-C8 | 117.0 |
| C7-C8-Br9 | 118.6 |
| C7-C8-N10 | 125.0 |
| Br9-C8-N10 | 116.4 |
| C8-N10-C4 | 117.3 |